Distorted molecules, calculated positions (bohr) and forces (hartree/bohr, ±0.00018). Atoms in the order of the SMILES, hydrogens last

# C=C(C)[C@H](C=O)/C=C/CC(C)=O

Energy above the relaxed shape: 0.2795 hartree

atom x y z Fx Fy Fz
C1 1.063 -0.101 -6.408 0.0654 -0.0183 -0.0146
C2 0.286 -1.218 -4.360 0.1031 -0.0894 0.0312
C3 1.750 -3.153 -2.748 0.0677 -0.0896 -0.1341
C4 -1.891 -0.959 -2.967 -0.1239 -0.0098 -0.0161
C5 -4.037 0.052 -4.894 0.0133 -0.0162 0.0658
O6 -4.850 2.134 -4.385 -0.0126 -0.0178 -0.0393
C7 -1.485 0.634 -0.874 0.0103 0.0521 0.0958
C8 -1.219 0.114 1.653 -0.0834 -0.0612 0.0280
C9 -0.893 1.718 4.216 0.0670 0.0452 -0.2266
C10 1.359 0.789 5.071 0.1411 -0.0526 0.1473
C11 2.316 2.382 7.470 0.0228 0.0312 0.0094
O12 2.618 -1.210 4.906 -0.0441 0.0340 -0.0367
H13 2.970 -0.210 -7.405 -0.0321 -0.0055 0.0220
H14 -0.142 1.255 -6.915 -0.0428 0.0562 -0.0384
H15 2.598 -2.684 -1.088 0.0097 0.0161 0.0505
H16 1.087 -5.335 -2.943 0.0055 0.0590 0.0128
H17 4.222 -3.767 -4.206 -0.0613 0.0196 0.0363
H18 -2.628 -2.713 -2.083 0.0048 -0.0032 -0.0182
H19 -4.631 -1.623 -6.209 -0.0002 0.0400 0.0058
H20 -1.328 2.580 -1.310 0.0090 0.0214 -0.0074
H21 -2.142 -1.975 2.528 0.0382 0.0514 -0.0375
H22 -0.314 3.791 3.517 -0.0180 -0.0370 0.0182
H23 -2.273 1.843 5.361 -0.1022 0.0013 0.0813
H24 4.262 1.575 8.553 -0.0606 0.0187 -0.0354
H25 2.764 4.519 6.781 -0.0122 -0.0483 0.0214
H26 0.592 2.432 8.858 0.0355 0.0027 -0.0214

# C/C=[O+]\[O-]

Energy above the relaxed shape: 0.0168 hartree

atom x y z Fx Fy Fz
C1 -1.235 -0.506 0.429 -0.0640 -0.0239 -0.0853
C2 1.096 -0.387 -0.919 -0.0245 -0.0322 0.0072
O3 2.505 1.364 -0.539 0.0474 0.0694 0.0198
O4 1.659 3.167 1.292 0.0080 -0.0137 -0.0161
H5 -1.106 -0.572 2.321 0.0098 0.0007 0.0677
H6 -2.310 -2.194 -0.334 0.0096 0.0173 0.0137
H7 -2.345 1.198 -0.112 0.0076 -0.0072 0.0077
H8 1.768 -1.787 -2.179 0.0061 -0.0103 -0.0148